**Reaction enthalpies from bond strengths (calculated, isolated molecules, 298.15 K, bond dissociation enthalpies in kJ/mol, from a machine-learned potential, ±3 kJ/mol)**

CC(=O)CC(=O)c1cccc(-c2ccccc2)c1 + Br -> CC(=O)Br + CC(=O)c1cccc(-c2ccccc2)c1; broken C-C in CC(=O)CC(=O)c1cccc(-c2ccccc2)c1 327, Br-H in Br 365; formed C-Br in CC(=O)Br 290, C-H in CC(=O)c1cccc(-c2ccccc2)c1 404; ΔH 692 - 694 = -2 kJ/mol

CC(C)(C)c1cccc2ccccc12 + [H][H] -> C + CC(C)c1cccc2ccccc12; broken C-C in CC(C)(C)c1cccc2ccccc12 310, H-H in [H][H] 435; formed C-H in C 438, C-H in CC(C)c1cccc2ccccc12 372; ΔH 745 - 810 = -65 kJ/mol